**Calculated bond dissociation enthalpies (isolated molecules, 298.15 K, machine-learned potential, ±0.02 eV)**

**N#CCC1=CCCC1c1ccncc1**

bond: radicals formed | bond dissociation enthalpy (eV)
C-H: N#CCC1=CCC[C]1c1ccncc1 + [H] | 3.463
C-H: N#C[CH]C1=CCCC1c1ccncc1 + [H] | 3.529
C-H: N#CCC1=C[CH]CC1c1ccncc1 + [H] | 3.683
C-C: N#CCC1=CCC[CH]1 + [c]1ccncc1 | 3.859
C-H: N#CCC1=CC[CH]C1c1ccncc1 + [H] | 4.222
C-C: [CH2]C#N + [C]1=CCCC1c1ccncc1 | 4.313
C-C: [C]#N + [CH2]C1=CCCC1c1ccncc1 | 4.613
C-H: N#CCC1=CCCC1c1c[c]ncc1 + [H] | 4.664
C-H: N#CCC1=CCCC1c1[c]cncc1 + [H] | 4.896
C-H: N#CCC1=[C]CCC1c1ccncc1 + [H] | 4.955

**N#CCC1CCC=C1N**

C-C: [CH2]C#N + NC1=CCC[CH]1 | 3.029
C-H: N#CCC1C[CH]C=C1N + [H] | 3.656
C-H: N#CC[C]1CCC=C1N + [H] | 3.693
N-H: N#CCC1CCC=C1[NH] + [H] | 3.720
C-H: N#C[CH]C1CCC=C1N + [H] | 4.049
C-H: N#CCC1[CH]CC=C1N + [H] | 4.227
C-N: N#CCC1[C]=CCC1 + [NH2] | 4.649
C-H: N#CCC1CC[C]=C1N + [H] | 4.999
C-C: [C]#N + [CH2]C1CCC=C1N | 5.297

**N#CCC1CCC=C1c1ccc(C#N)cc1**

C-C: [CH2]C#N + N#Cc1ccc(C2=CCC[CH]2)cc1 | 2.972
C-H: N#CCC1C[CH]C=C1c1ccc(C#N)cc1 + [H] | 3.436
C-H: N#CC[C]1CCC=C1c1ccc(C#N)cc1 + [H] | 3.685
C-H: N#C[CH]C1CCC=C1c1ccc(C#N)cc1 + [H] | 4.044
C-H: N#CCC1[CH]CC=C1c1ccc(C#N)cc1 + [H] | 4.208
C-H: N#CCC1CCC=C1c1[c]cc(C#N)cc1 + [H] | 4.890
C-H: N#CCC1CC[C]=C1c1ccc(C#N)cc1 + [H] | 4.914
C-H: N#CCC1CCC=C1c1c[c]c(C#N)cc1 + [H] | 4.963
C-C: [C]#N + [CH2]C1CCC=C1c1ccc(C#N)cc1 | 5.247
C-C: N#CCC1[C]=CCC1 + N#Cc1cc[c]cc1 | 5.258
C-C: N#CCC1CCC=C1c1cc[c]cc1 + [C]#N | 5.796

**N#Cc1ccc(C2=CCCC2C2CCC2)cc1**

C-C: N#Cc1ccc(C2=CCC[CH]2)cc1 + [CH]1CCC1 | 3.300
C-H: N#Cc1ccc(C2=C[CH]CC2C2CCC2)cc1 + [H] | 3.439
C-H: N#Cc1ccc(C2=CCC[C]2C2CCC2)cc1 + [H] | 3.623
C-H: N#Cc1ccc(C2=CC[CH]C2C2CCC2)cc1 + [H] | 4.210
C-H: N#Cc1ccc(C2=CCCC2[C]2CCC2)cc1 + [H] | 4.250
C-H: N#Cc1ccc(C2=CCCC2C2[CH]CC2)cc1 + [H] | 4.343
C-H: N#Cc1ccc(C2=CCCC2C2C[CH]C2)cc1 + [H] | 4.346
C-H: N#Cc1c[c]c(C2=CCCC2C2CCC2)cc1 + [H] | 4.885
C-H: N#Cc1ccc(C2=[C]CCC2C2CCC2)cc1 + [H] | 4.920
C-H: N#Cc1[c]cc(C2=CCCC2C2CCC2)cc1 + [H] | 4.954
C-C: N#Cc1cc[c]cc1 + [C]1=CCCC1C1CCC1 | 5.264
C-C: [C]#N + [c]1ccc(C2=CCCC2C2CCC2)cc1 | 5.831

**N#Cc1ccc(C2CCC=C2c2ccco2)cc1**

C-H: N#Cc1ccc(C2C[CH]C=C2c2ccco2)cc1 + [H] | 3.428
C-H: N#Cc1ccc([C]2CCC=C2c2ccco2)cc1 + [H] | 3.503
C-C: N#Cc1cc[c]cc1 + [CH]1CCC=C1c1ccco1 | 3.947
C-H: N#Cc1ccc(C2[CH]CC=C2c2ccco2)cc1 + [H] | 4.216
C-H: N#Cc1c[c]c(C2CCC=C2c2ccco2)cc1 + [H] | 4.908
C-H: N#Cc1[c]cc(C2CCC=C2c2ccco2)cc1 + [H] | 4.953
C-H: N#Cc1ccc(C2CC[C]=C2c2ccco2)cc1 + [H] | 4.986
C-H: N#Cc1ccc(C2CCC=C2c2cc[c]o2)cc1 + [H] | 5.194
C-H: N#Cc1ccc(C2CCC=C2c2[c]cco2)cc1 + [H] | 5.196
C-H: N#Cc1ccc(C2CCC=C2c2c[c]co2)cc1 + [H] | 5.206
C-C: N#Cc1ccc(C2[C]=CCC2)cc1 + [c]1ccco1 | 5.724
C-C: [C]#N + [c]1ccc(C2CCC=C2c2ccco2)cc1 | 5.827

**NC(=O)C1C=CCC1**

C-C: N[C]=O + [CH]1C=CCC1 | 3.102
C-H: NC(=O)[C]1C=CCC1 + [H] | 3.450
C-H: NC(=O)C1C=C[CH]C1 + [H] | 3.659
C-H: NC(=O)C1[CH]CC=C1 + [H] | 4.205
C-N: [NH2] + O=[C]C1C=CCC1 | 4.271
N-H: [NH]C(=O)C1C=CCC1 + [H] | 4.856
C-H: NC(=O)C1C=[C]CC1 + [H] | 4.927
C-H: NC(=O)C1[C]=CCC1 + [H] | 4.944

**NC1=CCCC1**

C-H: NC1=C[CH]CC1 + [H] | 3.639
C-H: NC1=CCC[CH]1 + [H] | 3.699
N-H: [NH]C1=CCCC1 + [H] | 3.731
C-H: NC1=CC[CH]C1 + [H] | 4.193
C-N: [NH2] + [C]1=CCCC1 | 4.598
C-H: NC1=[C]CCC1 + [H] | 4.985

**NC1CCC=C1c1cccs1**

C-N: [NH2] + [CH]1CCC=C1c1cccs1 | 3.166
C-H: NC1C[CH]C=C1c1cccs1 + [H] | 3.422
C-H: N[C]1CCC=C1c1cccs1 + [H] | 3.422
C-H: NC1[CH]CC=C1c1cccs1 + [H] | 4.220
N-H: [NH]C1CCC=C1c1cccs1 + [H] | 4.335
C-H: NC1CC[C]=C1c1cccs1 + [H] | 4.906
C-H: NC1CCC=C1c1[c]ccs1 + [H] | 4.957
C-H: NC1CCC=C1c1c[c]cs1 + [H] | 5.007
C-H: NC1CCC=C1c1cc[c]s1 + [H] | 5.094
C-C: NC1[C]=CCC1 + [c]1cccs1 | 5.504